Bonds broken and formed (computed, gas phase, 298.15 K, bond dissociation enthalpies in kcal/mol, from a machine-learned potential, ±0.5 kcal/mol):

FC1CCCC1S + ammonia (N) → NC1CCCC1S + hydrogen fluoride (F); broken C-F in FC1CCCC1S 112.1, N-H in ammonia (N) 107.2; formed C-N in NC1CCCC1S 84.6, F-H in hydrogen fluoride (F) 136.3; ΔH 219.3 - 220.9 = -1.6 kcal/mol

N#CC1CCCC1C(N)=O + hydrogen peroxide (OO) → N#CC1(O)CCCC1C(N)=O + water (O); broken C-H in N#CC1CCCC1C(N)=O 88.2, O-O in hydrogen peroxide (OO) 50.1; formed C-O in N#CC1(O)CCCC1C(N)=O 85.6, H-O in water (O) 118.6; ΔH 138.3 - 204.2 = -65.9 kcal/mol